Geometry and vibrations, computed (isolated molecules, Å, at the energy minimum)

CC(C)(C)C/C=C/C(=O)CCN, C10H19NO

Vibrational wavenumbers, cm⁻¹: 25, 40, 53, 70, 139, 152, 169, 224, 246, 260, 270, 276, 299, 316, 338, 353, 394, 409, 449, 455, 528, 586, 645, 748, 768, 830, 884, 906, 918, 936, 952, 953, 955, 961, 1010, 1036, 1059, 1066, 1108, 1126, 1155, 1191, 1230, 1236, 1246, 1280, 1293, 1324, 1332, 1355, 1364, 1403, 1404, 1405, 1430, 1433, 1451, 1480, 1487, 1491, 1493, 1507, 1512, 1515, 1523, 1657, 1690, 1728, 3008, 3014, 3024, 3025, 3030, 3036, 3069, 3082, 3087, 3099, 3101, 3103, 3105, 3106, 3111, 3159, 3167, 3510, 3595
Zero-point energy: 7.560 eV
Entropy at 298.15 K (vibrations below 60 cm^-1 counted as 60): 500.3 J/(mol K)
Rotational constants (GHz): 2.255, 0.329, 0.314

31
CC(C)(C)C/C=C/C(=O)CCN C10H19NO
N -4.206 2.458 -1.312
H 0.016 -2.300 1.235
H 2.685 -3.352 0.283
H -2.987 3.747 -0.233
H 2.190 0.288 -0.476
H -1.042 2.295 -0.106
H -0.576 0.132 0.876
H 2.681 -1.259 -1.164
C -0.349 -0.564 0.076
H 1.368 -1.039 2.933
H 2.933 -0.363 2.476
C -2.879 2.986 -1.006
C -1.986 1.882 -0.471
H 2.152 -3.263 1.965
O -2.071 0.942 -2.663
H -2.389 3.454 -1.865
C -0.831 -0.327 -1.149
C 1.914 -0.543 2.129
C 0.497 -1.746 0.423
C 2.667 -0.665 -0.248
H -0.627 -1.009 -1.967
C -1.665 0.835 -1.518
H -4.844 3.215 -1.512
C 2.654 -2.714 1.167
H 0.546 -2.415 -0.440
H -2.473 1.395 0.376
C 1.933 -1.403 0.868
H 3.681 -2.523 1.481
H -4.145 1.895 -2.151
H 1.452 0.429 1.950
H 3.699 -0.468 0.043

CC(C)(C)C/C=C/C(=O)CCO, C10H18O2

Vibrational wavenumbers, cm⁻¹: 26, 40, 53, 70, 142, 159, 174, 224, 244, 265, 270, 276, 303, 337, 350, 392, 409, 448, 456, 528, 547, 586, 655, 752, 769, 836, 907, 915, 937, 952, 954, 961, 964, 1011, 1036, 1059, 1068, 1105, 1109, 1168, 1204, 1226, 1235, 1268, 1279, 1294, 1324, 1331, 1364, 1401, 1402, 1404, 1405, 1431, 1435, 1452, 1480, 1487, 1490, 1493, 1511, 1512, 1515, 1523, 1688, 1720, 3016, 3024, 3026, 3029, 3030, 3038, 3071, 3085, 3100, 3102, 3104, 3105, 3106, 3107, 3110, 3160, 3169, 3798
Zero-point energy: 7.223 eV
Entropy at 298.15 K (vibrations below 60 cm^-1 counted as 60): 495.5 J/(mol K)
Rotational constants (GHz): 2.298, 0.326, 0.312

30
CC(C)(C)C/C=C/C(=O)CCO C10H18O2
O 1.686 2.097 -4.538
H 0.682 -2.723 1.659
O 0.300 2.916 -2.219
H 0.156 2.355 0.240
H -0.291 1.486 -4.441
H 0.447 -1.516 3.892
C 0.717 1.116 -4.232
H -0.375 -2.291 0.309
C 0.626 0.298 0.180
C 0.539 0.023 1.645
C -0.522 -1.139 3.562
H 0.909 0.273 -4.894
H 0.368 0.962 2.177
C -1.930 -0.459 1.623
H 1.500 -0.374 1.988
H -1.288 -1.841 3.894
H -2.714 -1.142 1.951
H 1.449 2.865 -4.010
C 0.799 0.657 -2.787
H -2.001 -0.356 0.540
H -1.047 -3.067 1.737
H 0.884 -0.537 -0.462
C 0.486 1.778 -1.817
C -0.560 -0.983 2.044
H 0.105 -0.169 -2.612
C -0.306 -2.343 1.395
H -2.126 0.519 2.066
H 1.802 0.281 -2.573
H -0.702 -0.184 4.056
C 0.406 1.497 -0.372

CC(C)(C)C/C=C\C(=O)CCO, C10H18O2

Vibrational wavenumbers, cm⁻¹: 24, 44, 55, 66, 148, 169, 192, 229, 242, 276, 286, 292, 323, 348, 370, 392, 413, 426, 470, 521, 535, 592, 693, 731, 798, 844, 890, 916, 942, 951, 954, 963, 968, 1014, 1025, 1060, 1065, 1091, 1096, 1108, 1197, 1213, 1240, 1255, 1274, 1282, 1329, 1346, 1387, 1401, 1402, 1404, 1430, 1432, 1447, 1459, 1482, 1485, 1492, 1494, 1510, 1511, 1514, 1524, 1667, 1733, 3022, 3024, 3025, 3028, 3029, 3031, 3074, 3097, 3100, 3102, 3104, 3107, 3108, 3119, 3126, 3143, 3167, 3800
Zero-point energy: 7.230 eV
Entropy at 298.15 K (vibrations below 60 cm^-1 counted as 60): 491.0 J/(mol K)
Rotational constants (GHz): 2.004, 0.405, 0.375

30
CC(C)(C)C/C=C\C(=O)CCO C10H18O2
C -0.858 1.225 4.008
C -1.198 1.799 2.646
H 0.980 0.817 3.680
H -2.275 1.751 2.462
H 0.428 -0.324 -3.803
H 1.456 0.115 -0.230
H -0.347 -1.892 -3.566
O 0.514 1.369 4.316
C 0.944 0.278 -1.175
H -1.155 0.174 4.047
H -0.602 1.659 -1.892
C -0.833 1.543 0.155
H 0.183 -2.024 0.148
H 1.641 0.756 -1.870
C -0.215 1.201 -0.987
H -0.922 2.856 2.598
H -1.406 1.759 4.781
H -0.583 -2.842 -1.225
C 0.561 -1.095 -1.774
C -0.491 1.079 1.517
H 2.503 -1.352 -2.712
C -0.165 -0.920 -3.106
C -0.326 -1.869 -0.803
H -1.253 -1.332 -0.603
H -1.131 -0.432 -2.975
H 2.402 -2.001 -1.071
C 1.854 -1.873 -2.005
O 0.305 0.182 1.748
H 1.638 -2.862 -2.410
H -1.649 2.254 0.103

CC(C)(C)C/C=C\C(=O)CO, C9H16O2

Vibrational wavenumbers, cm⁻¹: 29, 49, 61, 113, 165, 190, 229, 245, 275, 286, 318, 345, 362, 373, 409, 419, 444, 479, 503, 587, 714, 741, 799, 885, 914, 943, 952, 956, 963, 1010, 1016, 1029, 1060, 1090, 1095, 1166, 1200, 1240, 1256, 1273, 1282, 1314, 1328, 1348, 1402, 1405, 1430, 1449, 1466, 1484, 1486, 1492, 1493, 1494, 1512, 1514, 1524, 1676, 1743, 3002, 3022, 3024, 3025, 3031, 3033, 3097, 3100, 3101, 3104, 3107, 3117, 3127, 3145, 3165, 3708
Zero-point energy: 6.443 eV
Entropy at 298.15 K (vibrations below 60 cm^-1 counted as 60): 466.0 J/(mol K)
Rotational constants (GHz): 2.410, 0.506, 0.468

27
CC(C)(C)C/C=C\C(=O)CO C9H16O2
O 1.534 -0.453 1.679
H 2.788 -1.507 2.828
H 0.290 1.975 -1.110
C -2.072 0.719 -1.692
C 1.595 -1.002 -0.654
H 0.629 -0.139 -2.261
C -1.934 2.162 0.333
H 3.940 -1.921 0.468
H -1.840 1.552 -2.358
C 1.991 -1.112 0.761
O 3.358 -2.177 2.427
H 2.677 -3.123 0.729
C 0.801 -0.063 -1.193
H -1.466 2.314 1.306
H 2.021 -1.755 -1.307
H -1.737 3.042 -0.281
H -2.768 -0.408 0.703
C -1.692 -0.306 0.554
H -1.760 -0.206 -2.178
C 3.051 -2.150 1.066
C -1.396 0.899 -0.334
H -3.012 2.087 0.482
H -3.155 0.679 -1.571
C 0.130 1.079 -0.504
H -1.216 -0.197 1.528
H 0.572 1.242 0.476
H -1.326 -1.230 0.103

CC(C)(C)C/C=C\C(=O)CS, C9H16OS

Vibrational wavenumbers, cm⁻¹: 19, 40, 70, 75, 154, 177, 191, 231, 250, 274, 284, 293, 339, 368, 375, 407, 429, 453, 481, 610, 698, 722, 779, 803, 816, 864, 916, 942, 952, 956, 963, 1009, 1017, 1023, 1061, 1090, 1128, 1196, 1234, 1240, 1260, 1274, 1281, 1329, 1347, 1401, 1404, 1430, 1456, 1465, 1482, 1485, 1492, 1494, 1511, 1514, 1524, 1671, 1739, 2702, 3022, 3022, 3024, 3031, 3078, 3096, 3099, 3101, 3104, 3106, 3119, 3123, 3144, 3154, 3175
Zero-point energy: 6.297 eV
Entropy at 298.15 K (vibrations below 60 cm^-1 counted as 60): 481.2 J/(mol K)
Rotational constants (GHz): 2.018, 0.405, 0.401

27
CC(C)(C)C/C=C\C(=O)CS C9H16OS
C 1.066 0.946 -1.363
C -2.319 -1.472 1.110
H -2.689 -0.508 1.462
H 0.571 -0.934 -2.053
H 0.078 -1.479 2.413
C 0.833 2.185 -0.590
H -1.413 0.610 -0.300
H 1.041 -0.682 1.166
C -0.926 -1.328 0.506
C -1.030 -0.336 -0.675
H 1.863 3.449 -2.014
H 1.312 4.268 -0.530
C 0.256 -0.124 -1.403
H -0.293 0.184 1.924
H 3.020 2.946 1.000
C 0.033 -0.792 1.566
C 1.732 3.354 -0.936
C -0.445 -2.694 0.019
H -1.754 -0.747 -1.386
H -1.097 -3.082 -0.766
S 3.398 3.062 -0.278
H -0.448 -3.410 0.843
H -3.026 -1.860 0.375
H 1.962 0.942 -1.970
H -2.301 -2.158 1.958
O 0.006 2.306 0.294
H 0.571 -2.646 -0.372

CC(C)(C)C/C=C\C(=O)C[N+](=O)[O-], C9H15NO3

Vibrational wavenumbers, cm⁻¹: 18, 29, 46, 53, 72, 99, 189, 204, 232, 274, 282, 295, 331, 350, 374, 398, 418, 430, 464, 477, 590, 616, 710, 718, 782, 822, 849, 914, 939, 952, 954, 960, 964, 996, 1018, 1027, 1062, 1092, 1163, 1202, 1224, 1240, 1273, 1286, 1320, 1328, 1346, 1403, 1405, 1408, 1431, 1454, 1462, 1484, 1486, 1492, 1494, 1511, 1514, 1524, 1611, 1668, 1748, 3023, 3025, 3026, 3032, 3098, 3100, 3103, 3104, 3107, 3108, 3120, 3124, 3150, 3179, 3191
Zero-point energy: 6.383 eV
Entropy at 298.15 K (vibrations below 60 cm^-1 counted as 60): 505.1 J/(mol K)
Rotational constants (GHz): 1.901, 0.339, 0.324

28
CC(C)(C)C/C=C\C(=O)C[N+](=O)[O-] C9H15NO3
H 3.165 0.466 -1.989
O -1.667 -1.370 0.541
H 0.504 -0.832 1.114
H 3.417 -1.781 -0.925
C 0.982 0.045 0.683
O -4.438 2.067 0.929
H 3.143 1.309 -0.439
C -2.121 -0.246 0.583
O -3.675 1.167 2.753
H 0.367 -1.902 -1.170
H 0.128 -0.338 -1.945
C -1.364 0.996 0.355
N -3.953 1.142 1.565
C 0.883 -1.040 -1.591
H 2.341 -2.270 0.387
H 3.514 -0.973 0.642
H -4.156 -0.070 -0.116
C 2.829 -1.415 -0.083
H -1.954 1.886 0.173
C 2.519 0.800 -1.176
C 1.798 -0.394 -0.555
H 1.688 0.447 1.416
C -3.626 -0.109 0.832
C -0.026 1.107 0.399
H 0.373 2.100 0.220
H 1.467 -1.370 -2.452
H -3.953 -0.944 1.440
H 1.817 1.524 -1.590